## Electron affinities of radicals (calculated, isolated molecules, 298.15 K, ±1.9 kJ/mol)

{"radical": "[NH]c1cccc(C(=O)NCCc2ccccc2)c1", "anion": "[NH-]c1cccc(C(=O)NCCc2ccccc2)c1", "electron_affinity_kj_per_mol": 189.8}
{"radical": "Nc1cccc(C(=O)[N]CCc2ccccc2)c1", "anion": "Nc1cccc(C(=O)[N-]CCc2ccccc2)c1", "electron_affinity_kj_per_mol": 289.1}
{"radical": "[NH]Cc1cc(O)[nH]n1", "anion": "[NH-]Cc1cc(O)[nH]n1", "electron_affinity_kj_per_mol": 81.8}
{"radical": "NCc1cc([O])[nH]n1", "anion": "NCc1cc([O-])[nH]n1", "electron_affinity_kj_per_mol": 219.3}
{"radical": "NCC1=N[N]C(O)=C1", "anion": "NCc1cc(O)[n-]n1", "electron_affinity_kj_per_mol": 255.4}